## Conformers (calculated, gas phase, atoms numbered as in the SMILES, hydrogens last, machine-learned potential, ±0.1 kcal/mol)

### CC(C)COC(=O)CC1CC1

conformer,shape,relative energy (kcal/mol)
1,C1-C2-C4-O5 59°; C2-C4-O5-C6 85°; C4-O5-C6-O7 0°; O5-C6-C8-C9 175°; C6-C8-C9-C10 -87°,0.00
2,C1-C2-C4-O5 59°; C2-C4-O5-C6 81°; C4-O5-C6-O7 2°; O5-C6-C8-C9 -174°; C6-C8-C9-C10 158°,0.02
3,C1-C2-C4-O5 -63°; C2-C4-O5-C6 -179°; C4-O5-C6-O7 -1°; O5-C6-C8-C9 173°; C6-C8-C9-C10 -157°,0.04
4,C1-C2-C4-O5 -174°; C2-C4-O5-C6 -175°; C4-O5-C6-O7 1°; O5-C6-C8-C9 -152°; C6-C8-C9-C10 158°,0.06
5,C1-C2-C4-O5 176°; C2-C4-O5-C6 103°; C4-O5-C6-O7 3°; O5-C6-C8-C9 95°; C6-C8-C9-C10 -152°,0.09

### c1ccc(O[C@@H]2CCCNCC2)cc1

conformer,shape,relative energy (kcal/mol)
1,C3-C4-O5-C6 6°; C4-O5-C6-C7 -160°,0.00
2,C3-C4-O5-C6 180°; C4-O5-C6-C7 -159°,0.11
3,C3-C4-O5-C6 0°; C4-O5-C6-C7 -77°,0.78
4,C3-C4-O5-C6 2°; C4-O5-C6-C7 -159°,1.52
5,C3-C4-O5-C6 -55°; C4-O5-C6-C7 -68°,2.01

### N[C@@H](NC(=O)[C@H]1CCCCCO1)c1cc(OC(F)(F)F)on1

conformer,shape,relative energy (kcal/mol)
1,H23-N1-C2-N3 61°; N1-C2-N3-C4 -67°; C2-N3-C4-O5 4°; N3-C4-C6-C7 -117°; N1-C2-C13-C14 47°,0.00
2,H23-N1-C2-N3 -56°; N1-C2-N3-C4 -67°; C2-N3-C4-O5 5°; N3-C4-C6-C7 -133°; N1-C2-C13-C14 47°,1.62
3,H23-N1-C2-N3 63°; N1-C2-N3-C4 63°; C2-N3-C4-O5 -11°; N3-C4-C6-C7 -119°; N1-C2-C13-C14 27°; hydrogen bond N1-H···O5 2.26 Å,3.88
4,H23-N1-C2-N3 -76°; N1-C2-N3-C4 -154°; C2-N3-C4-O5 4°; N3-C4-C6-C7 -138°; N1-C2-C13-C14 165°,4.35
5,H23-N1-C2-N3 -176°; N1-C2-N3-C4 -136°; C2-N3-C4-O5 1°; N3-C4-C6-C7 -122°; N1-C2-C13-C14 -68°,5.13

### C1CO[C@@]23CCCNCC[C@@H]2CCC[C@@H]3C1

conformer,shape,relative energy (kcal/mol)
1,differs in other angles,0.00
2,C5 on C4 axial; C11 on C4 equatorial; C14 on C15 equatorial; O3 on C4 equatorial; C5 on C4 axial; C10 on C11 equatorial; C16 on C15 equatorial,1.34
3,differs in other angles,2.96
4,hydrogen bond N8-H···O3 2.05 Å,4.58
5,differs in other angles,6.40

### C1CO[C@@]23CCCNCC[C@@H]2CCC[C@H]3C1

conformer,shape,relative energy (kcal/mol)
1,C5 on C4 axial; C11 on C4 equatorial; C14 on C15 axial; O3 on C4 axial; C5 on C4 equatorial; C10 on C11 axial; C16 on C15 equatorial,0.00
2,C5 on C4 equatorial; C11 on C4 axial; C14 on C15 equatorial; O3 on C4 equatorial; C5 on C4 axial; C10 on C11 equatorial; C16 on C15 axial,2.52
3,differs in other angles,4.62
4,differs in other angles,5.22
5,differs in other angles,7.12

### C1CO[C@@]23CCCNCC[C@H]2CCC[C@@H]3C1

conformer,shape,relative energy (kcal/mol)
1,differs in other angles,0.00
2,differs in other angles,1.25
3,differs in other angles,1.82
4,differs in other angles,3.17
5,differs in other angles,4.63